Calculated effects of one substituent (gas phase, 298.15 K, machine-learned potential, ±2 kJ/mol)

**Bond dissociation enthalpy**

substituent: molecule | product | bond dissociation enthalpy (kJ/mol)
isopropyl: CC(=O)OC(COc1ccccc1)C(C)C | CC(=O)O[C](COc1ccccc1)C(C)C + [H] | 414
methylthio: CSC(COc1ccccc1)OC(C)=O | CS[C](COc1ccccc1)OC(C)=O + [H] | 400
methoxymethyl: COCC(COc1ccccc1)OC(C)=O | COC[C](COc1ccccc1)OC(C)=O + [H] | 417
methyl: CC(=O)OC(C)COc1ccccc1 | C[C](COc1ccccc1)OC(C)=O + [H] | 416
H: CC(=O)OCCOc1ccccc1 | CC(=O)O[CH]COc1ccccc1 + [H] | 413

fluoro: CN(C)c1ccc(F)o1 | CN(C)c1[c]cc(F)o1 + [H] | 504
formyl: CN(C)c1ccc(C=O)o1 | CN(C)c1[c]cc(C=O)o1 + [H] | 504
trifluoromethyl: CN(C)c1ccc(C(F)(F)F)o1 | CN(C)c1[c]cc(C(F)(F)F)o1 + [H] | 506
acetamido: CC(=O)Nc1ccc(N(C)C)o1 | CC(=O)Nc1c[c]c(N(C)C)o1 + [H] | 504
cyanomethyl: CN(C)c1ccc(CC#N)o1 | CN(C)c1[c]cc(CC#N)o1 + [H] | 505

**Deprotonation enthalpy**

substituent: molecule | product | deprotonation enthalpy (kJ/mol)
isopropyl: Cc1ccc(CC(CO)C(C)C)cc1 | Cc1ccc(CC(C[O-])C(C)C)cc1 | 1543
aminomethyl: Cc1ccc(CC(CN)CO)cc1 | Cc1ccc(CC(CN)C[O-])cc1 | 1536
2-thienyl: Cc1ccc(CC(CO)c2cccs2)cc1 | Cc1ccc(CC(C[O-])c2cccs2)cc1 | 1520
cyclobutyl: Cc1ccc(CC(CO)C2CCC2)cc1 | Cc1ccc(CC(C[O-])C2CCC2)cc1 | 1542
ethynyl: C#CC(CO)Cc1ccc(C)cc1 | C#CC(C[O-])Cc1ccc(C)cc1 | 1529